Computed enthalpies of isomers of C5H9N (gas phase, 298.15 K, ±0.16 kcal/mol)

isomer	relative enthalpy (kcal/mol)
C=C(C)/C=C/N	0.0
C=C(C)/C=C\N	1.3